# Reaction energies, calculated (isolated molecules, 298.15 K, ±2 to 5 kJ/mol)

{"reaction": "NC(=O)c1nc(Cl)ns1 + Cl → NC(=O)c1ncns1 + ClCl", "heat_of_reaction_kj_per_mol": 112.6}
{"reaction": "N + O=C(O)c1ncns1 → NC(=O)c1ncns1 + O", "heat_of_reaction_kj_per_mol": -24.6}
{"reaction": "NC(=O)c1nc([N+](=O)[O-])ns1 + O → NC(=O)c1ncns1 + O[N+](=O)[O-]", "heat_of_reaction_kj_per_mol": 85.8}
{"reaction": "NCc1[nH]c(F)cc1[N+](=O)[O-] + O → NCc1ccc(F)[nH]1 + O[N+](=O)[O-]", "heat_of_reaction_kj_per_mol": 133.7}
{"reaction": "NC(Cl)c1ccc(F)[nH]1 + Cl → NCc1ccc(F)[nH]1 + ClCl", "heat_of_reaction_kj_per_mol": 143.3}
{"reaction": "NCc1cc(Cl)c(F)[nH]1 + Cl → NCc1ccc(F)[nH]1 + ClCl", "heat_of_reaction_kj_per_mol": 106.9}
{"reaction": "CN + Cc1ccc(F)[nH]1 → NCc1ccc(F)[nH]1 + C", "heat_of_reaction_kj_per_mol": -24.3}
{"reaction": "NCc1[nH]c(F)cc1Cl + Cl → NCc1ccc(F)[nH]1 + ClCl", "heat_of_reaction_kj_per_mol": 115.7}
{"reaction": "NCc1cc([N+](=O)[O-])c(F)[nH]1 + O → NCc1ccc(F)[nH]1 + O[N+](=O)[O-]", "heat_of_reaction_kj_per_mol": 117.8}
{"reaction": "ClC1CNCC2SC12 + Cl → C1CC2SC2CN1 + ClCl", "heat_of_reaction_kj_per_mol": 128.7}
{"reaction": "ClC1CC2SC2CN1 + Cl → C1CC2SC2CN1 + ClCl", "heat_of_reaction_kj_per_mol": 130.1}
{"reaction": "O=S1C2CCNCC21 + O → C1CC2SC2CN1 + OO", "heat_of_reaction_kj_per_mol": 214.7}
{"reaction": "N#CC(O)(Cc1ccccc1)C1CCCNCC1 → O=C(Cc1ccccc1)C1CCCNCC1 + C#N", "heat_of_reaction_kj_per_mol": 50.8}
{"reaction": "CC(=O)C1CCCNCC1 + Cc1ccccc1 → O=C(Cc1ccccc1)C1CCCNCC1 + C", "heat_of_reaction_kj_per_mol": -9.9}
{"reaction": "O=C(Cc1ccccc1)C1CCCNCC1Cl + Cl → O=C(Cc1ccccc1)C1CCCNCC1 + ClCl", "heat_of_reaction_kj_per_mol": 136.0}
{"reaction": "COC(O)(Cc1ccccc1)C1CCCNCC1 → O=C(Cc1ccccc1)C1CCCNCC1 + CO", "heat_of_reaction_kj_per_mol": 41.5}
{"reaction": "O=C(Cc1cccc([N+](=O)[O-])c1)C1CCCNCC1 + O → O=C(Cc1ccccc1)C1CCCNCC1 + O[N+](=O)[O-]", "heat_of_reaction_kj_per_mol": 125.1}
{"reaction": "OC(O)(Cc1ccccc1)C1CCCNCC1 → O=C(Cc1ccccc1)C1CCCNCC1 + O", "heat_of_reaction_kj_per_mol": 25.3}
{"reaction": "ON=C(Cc1ccccc1)C1CCCNCC1 + O → O=C(Cc1ccccc1)C1CCCNCC1 + NO", "heat_of_reaction_kj_per_mol": 40.5}
{"reaction": "O=C(Cc1ccccc1[N+](=O)[O-])C1CCCNCC1 + O → O=C(Cc1ccccc1)C1CCCNCC1 + O[N+](=O)[O-]", "heat_of_reaction_kj_per_mol": 121.9}
{"reaction": "Cc1c(Br)sc(N(P(C)C)S(=O)(=O)c2snnc2S(N)(=O)=O)c1[N+](=O)[O-] + O → Cc1cc(N(P(C)C)S(=O)(=O)c2snnc2S(N)(=O)=O)sc1Br + O[N+](=O)[O-]", "heat_of_reaction_kj_per_mol": 99.1}
{"reaction": "Cc1cc(N(P(C)CCl)S(=O)(=O)c2snnc2S(N)(=O)=O)sc1Br + Cl → Cc1cc(N(P(C)C)S(=O)(=O)c2snnc2S(N)(=O)=O)sc1Br + ClCl", "heat_of_reaction_kj_per_mol": 93.6}
{"reaction": "Cc1c(Br)sc(N(P(C)C)S(=O)(=O)c2snnc2S(N)(=O)=O)c1Cl + Cl → Cc1cc(N(P(C)C)S(=O)(=O)c2snnc2S(N)(=O)=O)sc1Br + ClCl", "heat_of_reaction_kj_per_mol": 119.1}
{"reaction": "Cc1cc(N(P(C)C)S(=O)(=O)c2snnc2S(N)(=O)=O)sc1Cl + Br → Cc1cc(N(P(C)C)S(=O)(=O)c2snnc2S(N)(=O)=O)sc1Br + Cl", "heat_of_reaction_kj_per_mol": -21.5}
{"reaction": "CP(C)N(c1cc(CCl)c(Br)s1)S(=O)(=O)c1snnc1S(N)(=O)=O + Cl → Cc1cc(N(P(C)C)S(=O)(=O)c2snnc2S(N)(=O)=O)sc1Br + ClCl", "heat_of_reaction_kj_per_mol": 105.4}
{"reaction": "CC(=O)OC(COC(F)(F)F)C(=O)O + CO → COC(=O)C(COC(F)(F)F)OC(C)=O + O", "heat_of_reaction_kj_per_mol": -23.7}
{"reaction": "COC(=O)C(Cl)(COC(F)(F)F)OC(C)=O + Cl → COC(=O)C(COC(F)(F)F)OC(C)=O + ClCl", "heat_of_reaction_kj_per_mol": 98.3}
{"reaction": "COC(=O)C(COC(F)(F)F)OC(=O)CCl + Cl → COC(=O)C(COC(F)(F)F)OC(C)=O + ClCl", "heat_of_reaction_kj_per_mol": 93.1}
{"reaction": "COC(=O)C(C)OC(C)=O + COC(F)(F)F → COC(=O)C(COC(F)(F)F)OC(C)=O + C", "heat_of_reaction_kj_per_mol": -8.6}
{"reaction": "CC(=O)O + COC(=O)C(O)COC(F)(F)F → COC(=O)C(COC(F)(F)F)OC(C)=O + O", "heat_of_reaction_kj_per_mol": -0.1}